Conformers (computed, isolated molecules, atoms numbered as in the SMILES, hydrogens last, ±0.004 eV)

N[C@@H]([SiH3])C(=O)O

conformer,shape,ΔE (eV)
1,H7-N1-C2-Si3 -73°; N1-C2-C4-O5 -15°; C2-C4-O6-H13 178°,0.000
2,H7-N1-C2-Si3 27°; N1-C2-C4-O5 169°; C2-C4-O6-H13 3°; hydrogen bond O6-H···N1 1.93 Å,0.032
3,H7-N1-C2-Si3 -99°; N1-C2-C4-O5 -17°; C2-C4-O6-H13 178°,0.054
4,H7-N1-C2-Si3 -153°; N1-C2-C4-O5 7°; C2-C4-O6-H13 -179°,0.055
5,H7-N1-C2-Si3 68°; N1-C2-C4-O5 -164°; C2-C4-O6-H13 179°,0.128

CC#CC/N=C/C=O

conformer,shape,ΔE (eV)
1,C3-C4-N5-C6 119°; N5-C6-C7-O8 -179°,0.000
2,C3-C4-N5-C6 118°; N5-C6-C7-O8 -179°,0.000
3,C3-C4-N5-C6 -118°; N5-C6-C7-O8 179°,0.000
4,C3-C4-N5-C6 180°; N5-C6-C7-O8 -180°,0.075

ClCN(c1ccncc1)[C@@]12CCS[C@H]1CCCN2

conformer,shape,ΔE (eV)
1,Cl1-C2-N3-C4 76°; C2-N3-C4-C5 85°; C2-N3-C10-C11 -123°; N3 on C10 axial; C11 on C10 equatorial; S13 on C14 equatorial,0.000
2,Cl1-C2-N3-C4 -64°; C2-N3-C4-C5 -13°; C2-N3-C10-C11 -96°; N3 on C10 axial; C11 on C10 equatorial; S13 on C14 equatorial,0.037
3,Cl1-C2-N3-C4 84°; C2-N3-C4-C5 105°; C2-N3-C10-C11 91°; N3 on C10 axial; C11 on C10 equatorial; S13 on C14 equatorial,0.073
4,Cl1-C2-N3-C4 -87°; C2-N3-C4-C5 56°; C2-N3-C10-C11 57°; N3 on C10 axial; C11 on C10 equatorial; S13 on C14 equatorial,0.086

C=C[C@@H]1CCC[C@@]2(C)CCO[C@@]12SC

conformer,shape,ΔE (eV)
1,C1-C2-C3-C4 -99°; O11-C12-S13-C14 59°; C2 on C3 axial; C8 on C7 axial; C9 on C7 equatorial; O11 on C12 axial; S13 on C12 equatorial,0.000
2,C1-C2-C3-C4 125°; O11-C12-S13-C14 63°; C2 on C3 axial; C8 on C7 axial; C9 on C7 equatorial; O11 on C12 axial; S13 on C12 equatorial,0.148
3,C1-C2-C3-C4 -125°; O11-C12-S13-C14 29°; C2 on C3 equatorial; C8 on C7 equatorial; C9 on C7 axial; O11 on C12 equatorial; S13 on C12 axial,0.163

C=C[C@@H]1CCC[C@@]2(C)CCO[C@]12SC

conformer,shape,ΔE (eV)
1,C1-C2-C3-C4 -15°; O11-C12-S13-C14 -50°; C2 on C3 axial; C8 on C7 axial; C9 on C7 equatorial; O11 on C12 equatorial; S13 on C12 axial,0.000
2,C1-C2-C3-C4 -154°; O11-C12-S13-C14 -51°; C2 on C3 axial; C8 on C7 axial; C9 on C7 equatorial; O11 on C12 equatorial; S13 on C12 axial,0.053
3,C1-C2-C3-C4 -19°; O11-C12-S13-C14 4°; C2 on C3 axial; C8 on C7 axial; C9 on C7 equatorial; O11 on C12 equatorial; S13 on C12 axial,0.135
4,C1-C2-C3-C4 -16°; O11-C12-S13-C14 -49°,0.151

C=C[C@@H]1CCC[C@]2(C)CCO[C@]12SC

conformer,shape,ΔE (eV)
1,C1-C2-C3-C4 -110°; O11-C12-S13-C14 -38°; C2 on C3 equatorial; C8 on C7 axial; C9 on C7 equatorial; O11 on C12 axial; S13 on C12 equatorial,0.000
2,C1-C2-C3-C4 16°; O11-C12-S13-C14 -34°; C2 on C3 equatorial; C8 on C7 axial; C9 on C7 equatorial; O11 on C12 axial; S13 on C12 equatorial,0.067
3,C1-C2-C3-C4 14°; O11-C12-S13-C14 -28°; C2 on C3 equatorial; C8 on C7 axial; C9 on C7 equatorial; O11 on C12 axial; S13 on C12 equatorial,0.067
4,C1-C2-C3-C4 108°; O11-C12-S13-C14 -155°; C2 on C3 equatorial; C8 on C7 axial; C9 on C7 equatorial; O11 on C12 axial; S13 on C12 equatorial,0.188